**Computed proton affinities (gas phase, 298.15 K, ±0.5 kcal/mol)**

C=CC(C=O)OC(=O)CC#CC:

| ion formed | atom | proton affinity (kcal/mol) |
| --- | --- | --- |
| C=CC(C=O)OC(=[OH+])CC#CC | O | 205.9 |
| C=CC(C=O)[OH+]C(=O)CC#CC | O | 190.8 |

C1CC1N1CCN(C2CC2)CC1:

| ion formed | atom | proton affinity (kcal/mol) |
| --- | --- | --- |
| C1CC1N1CC[NH+](C2CC2)CC1 | N | 231.1 |

COC(=O)c1cc(Cl)oc1SC:

| ion formed | atom | proton affinity (kcal/mol) |
| --- | --- | --- |
| COC(=[OH+])c1cc(Cl)oc1SC | O | 206.9 |
| COC(=O)c1cc(Cl)oc1[SH+]C | S | 195.6 |
| C[OH+]C(=O)c1cc(Cl)oc1SC | O | 189.0 |